**Calculated bond dissociation enthalpy by substituent (gas phase, 298.15 K, machine-learned potential, ±0.5 kcal/mol)**

{"substituent": "4-methoxyphenyl", "molecule": "COc1ccc(C(CO)CCl)cc1", "product": "COc1ccc([C](CO)CCl)cc1 + [H]", "bond_dissociation_enthalpy_kcal_per_mol": 87.3}
{"substituent": "amino", "molecule": "NC(CO)CCl", "product": "N[C](CO)CCl + [H]", "bond_dissociation_enthalpy_kcal_per_mol": 90.0}
{"substituent": "methyl", "molecule": "CC(CO)CCl", "product": "C[C](CO)CCl + [H]", "bond_dissociation_enthalpy_kcal_per_mol": 95.9}
{"substituent": "cyclobutyl", "molecule": "OCC(CCl)C1CCC1", "product": "OC[C](CCl)C1CCC1 + [H]", "bond_dissociation_enthalpy_kcal_per_mol": 96.1}
{"substituent": "bromo", "molecule": "OCC(Br)CCl", "product": "OC[C](Br)CCl + [H]", "bond_dissociation_enthalpy_kcal_per_mol": 98.9}
{"substituent": "H", "molecule": "OCCCCl", "product": "OC[CH]CCl + [H]", "bond_dissociation_enthalpy_kcal_per_mol": 99.6}

{"substituent": "dihydroxyboryl", "molecule": "OB(O)C(O)(O)Cc1ccc(F)cc1", "product": "[O]C(O)(Cc1ccc(F)cc1)B(O)O + [H]", "bond_dissociation_enthalpy_kcal_per_mol": 98.3}
{"substituent": "tert-butyl", "molecule": "CC(C)(C)C(O)(O)Cc1ccc(F)cc1", "product": "CC(C)(C)C([O])(O)Cc1ccc(F)cc1 + [H]", "bond_dissociation_enthalpy_kcal_per_mol": 106.4}
{"substituent": "H", "molecule": "OC(O)Cc1ccc(F)cc1", "product": "[O]C(O)Cc1ccc(F)cc1 + [H]", "bond_dissociation_enthalpy_kcal_per_mol": 106.6}
{"substituent": "propargyl", "molecule": "C#CCC(O)(O)Cc1ccc(F)cc1", "product": "C#CCC([O])(O)Cc1ccc(F)cc1 + [H]", "bond_dissociation_enthalpy_kcal_per_mol": 107.8}
{"substituent": "chloromethyl", "molecule": "OC(O)(CCl)Cc1ccc(F)cc1", "product": "[O]C(O)(CCl)Cc1ccc(F)cc1 + [H]", "bond_dissociation_enthalpy_kcal_per_mol": 108.4}
{"substituent": "propynyl", "molecule": "CC#CC(O)(O)Cc1ccc(F)cc1", "product": "CC#CC([O])(O)Cc1ccc(F)cc1 + [H]", "bond_dissociation_enthalpy_kcal_per_mol": 108.9}

{"substituent": "propynyl", "molecule": "CC#CC(N)(O)CS(C)(=O)=O", "product": "CC#C[C](O)CS(C)(=O)=O + [NH2]", "bond_dissociation_enthalpy_kcal_per_mol": 74.5}
{"substituent": "methylsulfonyl", "molecule": "CS(=O)(=O)CC(N)(O)S(C)(=O)=O", "product": "CS(=O)(=O)C[C](O)S(C)(=O)=O + [NH2]", "bond_dissociation_enthalpy_kcal_per_mol": 84.4}
{"substituent": "isopropyl", "molecule": "CC(C)C(N)(O)CS(C)(=O)=O", "product": "CC(C)[C](O)CS(C)(=O)=O + [NH2]", "bond_dissociation_enthalpy_kcal_per_mol": 84.8}
{"substituent": "H", "molecule": "CS(=O)(=O)CC(N)O", "product": "CS(=O)(=O)C[CH]O + [NH2]", "bond_dissociation_enthalpy_kcal_per_mol": 85.7}
{"substituent": "propargyl", "molecule": "C#CCC(N)(O)CS(C)(=O)=O", "product": "C#CC[C](O)CS(C)(=O)=O + [NH2]", "bond_dissociation_enthalpy_kcal_per_mol": 86.4}
{"substituent": "acetoxy", "molecule": "CC(=O)OC(N)(O)CS(C)(=O)=O", "product": "CC(=O)O[C](O)CS(C)(=O)=O + [NH2]", "bond_dissociation_enthalpy_kcal_per_mol": 91.9}